Calculated geometry (gas phase, Å, at the energy minimum)

O=CC[C@@H](CCO)CCF, C7H13FO2

Rotational constants (GHz): 1.675, 0.929, 0.789

23
O=CC[C@@H](CCO)CCF
H 1.5609 -2.7012 1.2202
H -0.0616 -2.2627 -0.5288
C -2.3225 0.1589 -0.5950
C 1.5957 -1.7459 0.6989
H -0.8257 2.1957 0.5602
H -0.4566 -1.3272 0.9009
C 0.1269 1.8087 0.9328
C 0.2742 -0.1634 -0.7988
H -3.2593 0.2544 -1.1730
C -1.0904 0.0728 -1.4487
H 1.9199 -0.9725 1.3920
H 1.8854 0.8520 0.1902
H -0.9033 0.5250 1.9183
H -1.3043 -0.7258 -2.1689
H 1.0340 1.8249 -0.9809
O -2.3763 0.1252 0.6134
C 0.8874 1.0980 -0.1751
O -0.0848 1.0043 2.0789
H -1.0785 0.9888 -2.0514
H 0.9409 -0.4072 -1.6297
C 0.2585 -1.4168 0.0862
H 0.7144 2.6677 1.2568
F 2.5652 -1.8535 -0.2985

O=CC[C@@H](CCO)[N+](=O)[O-], C5H9NO4

Rotational constants (GHz): 1.834, 0.968, 0.767

19
O=CC[C@@H](CCO)[N+](=O)[O-]
H -2.0657 1.8946 -0.6839
O -0.9460 -2.6253 1.3346
C -1.1584 1.4814 -0.2467
H -0.1383 1.9268 1.3310
H -1.4167 -0.3814 -1.2884
H 0.0835 -0.4657 1.3616
H -0.3222 1.8155 -0.8693
H 1.0499 -0.4277 -1.5377
C 2.0446 0.6570 -0.0156
H 2.9813 0.8187 -0.5729
C 1.2392 -0.5268 -0.4664
H 1.8928 -1.3982 -0.3750
H -2.1400 -0.3258 0.3273
O -0.1016 -2.8660 -0.6484
O 1.7478 1.3968 0.8939
C -0.0448 -0.7368 0.3169
O -1.0582 2.0036 1.0582
C -1.2699 -0.0364 -0.2619
N -0.3774 -2.2044 0.3425

O=CC[C@@H](CCc1ccccc1)B(O)O, C11H15BO3

Rotational constants (GHz): 0.907, 0.408, 0.334

30
O=CC[C@@H](CCc1ccccc1)B(O)O
H 1.6641 -3.9478 2.0386
H 2.1288 -1.8672 3.3000
H 0.2145 2.5614 -0.5556
H 1.1568 -3.8250 -0.3812
C 1.8641 -0.5924 1.5957
H -0.4696 -0.7019 1.5369
H 1.5074 0.7130 -1.5223
H 2.3149 1.4517 -0.1415
C 0.1681 1.5754 -0.0896
C 1.5665 -0.5061 0.2317
C 1.3184 -1.6880 -0.4670
B -1.9531 0.2173 0.6297
O -3.3018 0.4332 0.6761
C -1.3703 2.1022 -2.7545
H 2.0678 0.3146 2.1517
C -1.1214 0.8522 -0.5585
C 1.8997 -1.8222 2.2445
C 1.3541 -2.9211 0.1777
C -1.9823 1.7635 -1.4267
H 0.1423 1.7511 0.9897
C 1.4644 0.8353 -0.4402
H -2.2121 2.7047 -0.9162
H -1.9446 2.8161 -3.3733
H -2.9598 1.3178 -1.6354
O -1.4151 -0.5461 1.6215
C 1.6405 -2.9917 1.5359
H 1.0975 -1.6384 -1.5254
H -3.6957 -0.0184 1.4262
O -0.3336 1.6411 -3.1725
H -0.8104 0.0155 -1.1961

O=CC[C@@H](CCc1ccccc1)C1CC1, C14H18O

Rotational constants (GHz): 0.860, 0.364, 0.331

33
O=CC[C@@H](CCc1ccccc1)C1CC1
C 0.8198 -1.3287 -0.7588
C 2.1263 2.8583 -0.1615
C 2.2187 1.4988 -0.4325
H -1.6944 -2.2767 -1.6880
H 2.8964 -1.1629 -0.2446
C -1.7531 -0.2162 -2.4690
C -0.5944 -0.9990 -0.2828
H 1.8720 -1.4978 1.1321
C 1.9348 -0.9182 0.2102
H -1.1575 0.6824 -2.3860
H -0.6271 0.0683 -0.0332
H 1.6263 4.3513 1.3012
C 1.4733 0.9997 1.7895
C -1.5952 -1.2409 -1.3849
H -1.9266 -0.5560 -3.4783
C -2.2866 -1.3518 1.5405
C 1.8906 0.5500 0.5381
H 2.5517 1.1678 -1.4084
C 1.3773 2.3606 2.0665
C -2.8484 -0.4154 -1.4556
H -2.3516 -0.2704 1.7697
H -2.9805 0.3580 -0.7127
H 2.3880 3.5778 -0.9248
C -0.9725 -1.7980 0.9690
H -1.0258 -2.8655 0.7517
C 1.7007 3.2942 1.0899
H 1.0510 2.6886 3.0436
O -3.2259 -2.0767 1.7608
H -3.7599 -0.8967 -1.7737
H -0.2197 -1.6420 1.7472
H 0.9782 -0.8191 -1.7120
H 1.2232 0.2778 2.5570
H 0.8908 -2.4014 -0.9601